Computed reaction thermochemistry (gas phase, 298.15 K, machine-learned potential, ±0.8 kcal/mol)

reaction	reaction enthalpy (kcal/mol)
COC(=O)c1ccnc(Cl)n1 + nitric acid (O[N+](=O)[O-]) = COC(=O)c1nc(Cl)ncc1[N+](=O)[O-] + water (O)	-19.9
C=CCOC(=O)Cc1ccc(F)cc1 + nitric acid (O[N+](=O)[O-]) = C=CCOC(=O)Cc1ccc(F)cc1[N+](=O)[O-] + water (O)	-28.2
C#CCC(C)(C)SC + methane (C) = propyne (C#CC) + CSC(C)(C)C	2.2
Cc1ccc(C2CC2Cl)cc1 + chlorine (ClCl) = Cc1ccc(C2CC2Cl)cc1Cl + hydrogen chloride (Cl)	-30.3
C=Cc1ccc2cccnc2c1 + chlorine (ClCl) = C=Cc1cc(Cl)c2cccnc2c1 + hydrogen chloride (Cl)	-29.2
CN(C)CC(=O)N(C)Cc1ccccc1 + methane (C) = CCN(C)C + CN(C=O)Cc1ccccc1	6.0
C[Si](C)(C)C=CC(F)F + hydrogen bromide (Br) = C[Si](C)(C)CC(Br)C(F)F	-17.6
CN(C)C(N)NC(=O)c1ccccc1 + chlorine (ClCl) = CN(C)C(N)NC(=O)c1cccc(Cl)c1 + hydrogen chloride (Cl)	-28.9
CSc1cccc(C=CCCl)c1 + nitric acid (O[N+](=O)[O-]) = CSc1cc(C=CCCl)cc([N+](=O)[O-])c1 + water (O)	-30.3
ClCCc1cccc(-c2ccccc2)c1 + chlorine (ClCl) = ClCCc1cccc(-c2ccccc2Cl)c1 + hydrogen chloride (Cl)	-27.9
CC(=O)NCC(=O)C=CCS(C)(=O)=O + bromine (BrBr) = CC(=O)NCC(=O)C(Br)C(Br)CS(C)(=O)=O	-19.0
CN(CS)C(=O)C[N+](=O)[O-] + methane (C) = CC[N+](=O)[O-] + CN(C=O)CS	1.0